Computed geometry and vibrations (isolated molecules, Å, at the energy minimum)

CS(=O)(=O)[C@@H]1C(=O)NC(=O)[C@H]1c1ccc(N)cc1, C11H12N2O4S

Frequencies (harmonic, cm-1): 17, 27, 48, 67, 111, 138, 142, 165, 188, 195, 245, 253, 288, 290, 348, 360, 389, 413, 434, 460, 489, 509, 542, 570, 622, 622, 627, 648, 666, 668, 720, 736, 774, 822, 830, 840, 856, 888, 906, 951, 962, 977, 986, 991, 1035, 1067, 1095, 1150, 1178, 1193, 1202, 1207, 1210, 1226, 1307, 1311, 1312, 1345, 1356, 1363, 1367, 1380, 1384, 1455, 1466, 1474, 1562, 1634, 1658, 1676, 1799, 1847, 3062, 3067, 3108, 3169, 3171, 3173, 3184, 3186, 3188, 3569, 3621, 3671
Zero-point energy: 599 kJ/mol
Entropy at 298.15 K (vibrations below 60 cm^-1 counted as 60): 542.1 J/(mol K)
Rotational constants (GHz): 0.658, 0.257, 0.216

30
C11H12N2O4S
N 3.91 1.04 -2.83
H -0.26 -2.83 2.92
C -1.90 1.48 0.11
C 2.08 1.90 -1.49
C -0.88 -0.42 1.21
C 0.79 -0.55 -1.64
H 0.42 2.54 -0.30
N -2.08 1.56 1.49
H 0.17 -0.58 1.45
H -2.60 2.31 1.92
H 2.45 -1.18 -2.85
H 4.13 2.00 -3.05
C -1.09 0.22 -0.18
H -1.72 -0.42 -0.79
S -1.70 -2.01 1.26
O -3.11 -1.75 1.17
C -1.51 0.54 2.21
H 4.08 0.43 -3.61
H -1.66 -1.95 3.61
C 2.00 -0.36 -2.29
C 0.86 1.71 -0.84
C 2.66 0.87 -2.22
O -2.31 2.28 -0.68
O -1.52 0.44 3.41
C 0.20 0.48 -0.91
O -1.06 -2.83 0.27
H -1.87 -3.59 2.92
H 2.57 2.86 -1.43
H 0.30 -1.51 -1.70
C -1.33 -2.65 2.85

CSc1cncc(O)c1N, C6H8N2OS

Frequencies (harmonic, cm-1): 72, 100, 165, 179, 245, 261, 289, 310, 330, 404, 471, 486, 544, 571, 578, 612, 644, 722, 767, 861, 894, 911, 953, 982, 997, 1121, 1174, 1180, 1291, 1293, 1324, 1354, 1364, 1451, 1475, 1494, 1530, 1606, 1631, 1659, 3050, 3140, 3147, 3150, 3180, 3548, 3676, 3843
Zero-point energy: 365 kJ/mol
Entropy at 298.15 K (vibrations below 60 cm^-1 counted as 60): 407.1 J/(mol K)
Rotational constants (GHz): 1.963, 0.910, 0.678

18
C6H8N2OS
N -1.14 1.44 0.19
S 1.64 1.30 -1.09
H 1.95 -1.55 -1.37
C 0.97 -1.37 -0.94
O -2.71 -0.70 0.67
H -0.70 2.18 -0.34
H -2.13 1.51 0.31
H -1.60 -3.08 0.05
C 0.58 -0.05 -0.68
H 2.81 0.93 0.99
H 1.37 1.96 1.22
H 2.83 2.63 0.47
C 2.21 1.74 0.57
C -0.68 0.18 -0.13
N 0.22 -2.43 -0.69
C -0.98 -2.20 -0.15
H -3.17 -1.54 0.77
C -1.47 -0.95 0.14

CN(C)[C@@H]1CCC[C@H](NCc2nsnc2Br)C1, C11H19BrN4S

Frequencies (harmonic, cm-1): 14, 24, 39, 61, 86, 119, 127, 178, 185, 226, 245, 253, 259, 272, 306, 315, 328, 359, 399, 416, 433, 461, 475, 501, 527, 543, 559, 634, 745, 753, 800, 807, 831, 839, 853, 876, 896, 916, 950, 962, 997, 1031, 1066, 1068, 1072, 1085, 1093, 1118, 1124, 1154, 1162, 1181, 1191, 1211, 1238, 1267, 1281, 1293, 1309, 1324, 1344, 1350, 1354, 1369, 1379, 1381, 1383, 1395, 1408, 1422, 1444, 1472, 1484, 1488, 1489, 1492, 1497, 1504, 1508, 1510, 1512, 1514, 1525, 2913, 2951, 2956, 3003, 3021, 3023, 3030, 3034, 3067, 3068, 3068, 3078, 3083, 3088, 3093, 3116, 3123, 3130, 3515
Zero-point energy: 798 kJ/mol
Entropy at 298.15 K (vibrations below 60 cm^-1 counted as 60): 560.4 J/(mol K)
Rotational constants (GHz): 0.542, 0.184, 0.154

36
C11H19BrN4S
H -0.39 0.32 -2.89
H -1.31 0.60 -0.52
H 0.17 -0.46 1.16
C 0.89 -0.98 -0.80
C 0.20 1.80 -1.44
N -0.63 2.12 0.81
C -2.53 0.81 1.76
C -3.76 1.29 1.22
C -0.38 1.11 -0.21
H 3.53 -1.07 -0.41
H -0.06 -1.41 -1.12
C 2.97 -1.74 0.24
H -1.56 2.50 2.62
C 0.59 0.05 0.30
N 1.71 -2.11 -0.38
H -1.18 2.87 0.41
C 0.98 -3.02 0.48
S -4.03 -1.03 1.51
C 0.53 0.80 -2.54
H 1.69 -1.02 -2.79
H 1.59 -3.92 0.64
N -4.69 0.38 1.03
Br -4.09 3.09 0.80
H 1.51 0.55 0.61
H 1.10 2.34 -1.14
H 2.85 -1.27 1.22
H 0.97 1.31 -3.39
H -0.52 2.55 -1.81
H 0.06 -3.32 -0.00
H -0.61 1.03 2.60
H 3.57 -2.64 0.37
H 2.44 0.19 -1.76
C 1.49 -0.28 -2.02
N -2.56 -0.49 1.96
H 0.74 -2.60 1.46
C -1.30 1.64 2.02

NCc1c[nH]c2cc(O)ccc12, C9H10N2O

Frequencies (harmonic, cm-1): 73, 89, 153, 186, 226, 267, 301, 311, 343, 378, 430, 456, 471, 487, 600, 634, 641, 682, 763, 772, 798, 804, 824, 846, 889, 918, 941, 968, 1076, 1095, 1102, 1144, 1172, 1175, 1221, 1262, 1290, 1340, 1365, 1375, 1386, 1400, 1448, 1492, 1496, 1555, 1607, 1638, 1668, 1685, 3046, 3092, 3165, 3185, 3204, 3252, 3492, 3573, 3695, 3850
Zero-point energy: 471 kJ/mol
Entropy at 298.15 K (vibrations below 60 cm^-1 counted as 60): 418.3 J/(mol K)
Rotational constants (GHz): 1.963, 0.636, 0.498

22
C9H10N2O
H 1.42 -0.86 2.94
H 3.61 -1.02 2.51
H -3.18 1.14 -1.12
N -3.23 -0.72 -0.17
C -0.06 0.17 0.08
H -2.73 1.15 0.57
C -1.16 0.57 -0.75
H 3.27 0.00 -0.82
C 2.38 -0.06 -0.22
C 1.31 -0.55 1.91
H -1.13 1.20 -2.87
H -3.13 -1.25 -1.02
N 0.73 0.67 -1.96
C 0.06 -0.23 1.41
H 1.35 0.84 -2.73
C -2.61 0.60 -0.36
C 1.11 0.25 -0.71
O 3.69 -0.77 1.59
H -2.73 -1.23 0.54
C 2.45 -0.46 1.10
H -0.81 -0.30 2.05
C -0.63 0.87 -1.98

C=CCC[C@@H]([SiH3])C=C, C7H14Si

Frequencies (harmonic, cm-1): 41, 72, 80, 119, 135, 172, 228, 256, 311, 374, 436, 459, 586, 615, 649, 668, 786, 846, 897, 923, 925, 937, 943, 963, 963, 973, 1016, 1021, 1034, 1074, 1091, 1165, 1190, 1248, 1257, 1314, 1323, 1330, 1364, 1379, 1457, 1458, 1486, 1493, 1680, 1693, 2236, 2239, 2256, 3017, 3028, 3031, 3062, 3082, 3122, 3133, 3143, 3144, 3234, 3236
Zero-point energy: 487 kJ/mol
Entropy at 298.15 K (vibrations below 60 cm^-1 counted as 60): 427.2 J/(mol K)
Rotational constants (GHz): 2.221, 1.025, 0.839

22
C7H14Si
H -2.13 -0.27 1.00
Si 0.36 0.70 2.63
H 1.53 1.61 2.65
H -0.82 1.44 3.14
C -1.14 -2.09 0.69
H 0.63 -0.45 3.51
C 1.01 0.29 -2.06
H -1.03 1.89 0.21
H -1.08 0.22 -1.67
H -0.47 1.81 -2.14
H 0.71 2.01 0.04
C -0.25 0.92 -1.55
H -0.21 -2.61 0.54
C -0.13 1.33 -0.08
H 1.90 0.92 -2.05
H 0.25 -1.62 -2.51
C 0.03 0.13 0.87
C 1.11 -0.97 -2.49
H 0.91 -0.45 0.55
H -2.05 -2.67 0.72
C -1.17 -0.76 0.85
H 2.05 -1.37 -2.84

O=C1NC(=O)[C@@H](CF)[C@@H]1[C@H]1CO1, C7H8FNO3

Frequencies (harmonic, cm-1): 28, 66, 100, 130, 142, 204, 216, 261, 384, 394, 484, 537, 582, 615, 640, 666, 709, 766, 802, 853, 905, 925, 934, 991, 1035, 1097, 1103, 1115, 1152, 1175, 1183, 1208, 1231, 1260, 1283, 1311, 1349, 1366, 1384, 1385, 1422, 1442, 1513, 1535, 1803, 1847, 3058, 3069, 3072, 3117, 3132, 3133, 3242, 3624
Zero-point energy: 401 kJ/mol
Entropy at 298.15 K (vibrations below 60 cm^-1 counted as 60): 429.2 J/(mol K)
Rotational constants (GHz): 1.401, 0.746, 0.643

20
C7H8FNO3
O -0.50 -0.81 2.17
C 0.25 0.25 2.80
H 1.31 0.87 -0.15
O -0.81 2.35 0.91
N -1.60 1.05 -0.81
C -1.28 -0.09 -1.52
F 1.46 0.16 -2.50
C -0.71 1.38 0.19
C 0.41 0.35 0.18
H -2.41 1.61 -1.02
C 0.66 -0.30 1.52
C 1.01 -1.02 -1.92
H -0.26 1.21 2.83
O -1.88 -0.53 -2.46
H 1.87 -1.52 -1.47
C -0.03 -0.68 -0.87
H 0.78 -0.05 3.69
H -0.34 -1.61 -0.39
H 0.58 -1.63 -2.70
H 1.50 -0.99 1.52